**Computed isomers (gas phase, 298.15 K)**

C11H19NO (±1 kJ/mol)

isomer,relative enthalpy (kJ/mol)
C=C[C@@H](C[C@@H](C=C)N(C)C)[C@H]1CO1,7
C=C[C@@H](C[C@@H](C=C)N(C)C)[C@@H]1CO1,0
C=C[C@H](C[C@@H](C=C)N(C)C)[C@H]1CO1,0
C=C[C@H](C[C@@H](C=C)N(C)C)[C@@H]1CO1,0

C11H10N2O3 (±1.1 kJ/mol)

isomer,relative enthalpy (kJ/mol)
N#CC/C=C/OCc1ccc([N+](=O)[O-])cc1,2
N#CC/C=C\OCc1ccc([N+](=O)[O-])cc1,0

C10H17O3P (±3 kJ/mol)

isomer,relative enthalpy (kJ/mol)
C=C[C@H](OC/C=C/CC(=O)O)P(C)C,196
C=C[C@H](CC(=O)O)OC/C=C/P(C)C,185
CP(C)CC(=O)OC(=O)CC1CCC1,106
C#C[C@H]1CCC[C@H](P(=O)(OC)OC)C1,0

C10H15N5O3 (±1.2 kJ/mol)

isomer,relative enthalpy (kJ/mol)
NCCCc1ncnn1/C=C\C(=O)CC(=O)NO,8
NCCCc1ncnn1/C=C/C(=O)CC(=O)NO,0

C9H14BNO2 (±2 kJ/mol)

isomer,relative enthalpy (kJ/mol)
Cc1cc(N(C)C)ccc1B(O)O,36
CC(C)(C)OB(O)c1cccnc1,31
CC(C)(CB(O)O)c1cccnc1,28
N[C@H](CCc1ccccc1)B(O)O,12
NC[C@H](Cc1ccccc1)B(O)O,0

C10H12OS2 (±1 kJ/mol)

isomer,relative enthalpy (kJ/mol)
C[S@](=O)[C@H]1C[C@H]1/C=C\c1cccs1,7
C[S@](=O)[C@H]1C[C@@H]1/C=C/c1cccs1,1
C[S@](=O)[C@@H]1C[C@H]1/C=C/c1cccs1,0
C[S@](=O)[C@@H]1C[C@H]1/C=C\c1cccs1,0

C5H7NO (±1.4 kJ/mol)

isomer,relative enthalpy (kJ/mol)
C#CC/C=N/CO,192
C#CCOC(C)=N,152
CC(=O)NC1C=C1,152
C[C@H](C#N)[C@H]1CO1,89
C#CCCC(N)=O,57
C=C=CCC(N)=O,57
C=C(N)/C=C/C=O,52
C=C/C=C(\N)C=O,39
COc1cc[nH]c1,37
C/C(=C\C#N)CO,25
NCc1ccco1,24
C=C(C)CN=C=O,0

C9H19FSi (±2 kJ/mol)

isomer,relative enthalpy (kJ/mol)
C[Si](C)(C)[C@H]1CC[C@@H](CF)C1,35
C[Si](C)(C)[C@@H]1CC[C@@H](F)CC1,1
C[Si](C)(C)[C@H]1CCC[C@@H](F)C1,0